**Enthalpies of homolysis of COc1ccc2ccc(C(N)=O)cc2n1 (calculated, isolated molecules, 298.15 K, from a machine-learned potential, ±3 kJ/mol)**

bond	radicals formed	enthalpy of homolysis (kJ/mol)
C-O	[CH3] + NC(=O)c1ccc2ccc([O])nc2c1	313
C-O	C[O] + NC(=O)c1ccc2cc[c]nc2c1	441
C-C	COc1ccc2cc[c]cc2n1 + N[C]=O	422
C-N	COc1ccc2ccc([C]=O)cc2n1 + [NH2]	411
C-H	[CH2]Oc1ccc2ccc(C(N)=O)cc2n1 + [H]	413
C-H	COc1[c]cc2ccc(C(N)=O)cc2n1 + [H]	480
C-H	COc1c[c]c2ccc(C(N)=O)cc2n1 + [H]	473
C-H	COc1ccc2[c]cc(C(N)=O)cc2n1 + [H]	472
C-H	COc1ccc2c[c]c(C(N)=O)cc2n1 + [H]	469
N-H	COc1ccc2ccc(C([NH])=O)cc2n1 + [H]	463
C-H	COc1ccc2ccc(C(N)=O)[c]c2n1 + [H]	472